Electron affinities of radicals, calculated (gas phase, 298.15 K, ±1.9 kJ/mol)

{"radical": "CC[N]c1c[nH]cn1", "anion": "CC[N-]c1c[nH]cn1", "electron_affinity_kj_per_mol": 100}
{"radical": "CCNC1=C[N]C=N1", "anion": "CCNc1c[n-]cn1", "electron_affinity_kj_per_mol": 180}